**Reaction enthalpies from bond strengths (computed, gas phase, 298.15 K, bond dissociation enthalpies in kJ/mol, ±2 kJ/mol)**

COC1CC(S(C)(=O)=O)CO1 + hydrogen sulfide, S -> CS(=O)(=O)C1COC(S)C1 + methanol, CO; broken C-O in COC1CC(S(C)(=O)=O)CO1 377.8, S-H in hydrogen sulfide, S 380.5; formed C-S in CS(=O)(=O)C1COC(S)C1 298.6, O-H in methanol, CO 438.1; ΔH 758.3 - 736.7 = 21.6 kJ/mol

COC1COC(Br)C1 + hydrogen peroxide, OO -> OC1COC(Br)C1 + methyl hydroperoxide, COO; broken C-O in COC1COC(Br)C1 354.4, O-O in hydrogen peroxide, OO 209.5; formed C-O in OC1COC(Br)C1 396.5, O-O in methyl hydroperoxide, COO 184.3; ΔH 563.9 - 580.8 = -16.9 kJ/mol

COC1COC(C#N)C1 + hydrogen peroxide, OO -> COC1COC(O)C1 + N#CO; broken C-C in COC1COC(C#N)C1 472.0, O-O in hydrogen peroxide, OO 209.5; formed C-O in COC1COC(O)C1 417.4, C-O in N#CO 491.9; ΔH 681.5 - 909.3 = -227.8 kJ/mol

COC1COC(C(C)(C)C)C1 + chloromethane, CCl -> ethane, CC + COC1COC(C(C)(C)Cl)C1; broken C-C in COC1COC(C(C)(C)C)C1 366.6, C-Cl in chloromethane, CCl 349.7; formed C-C in ethane, CC 376.5, C-Cl in COC1COC(C(C)(C)Cl)C1 359.3; ΔH 716.3 - 735.8 = -19.5 kJ/mol

COC1COC(C(C)=O)C1 + hydrogen sulfide, S -> COC1COC(S)C1 + acetaldehyde, CC=O; broken C-C in COC1COC(C(C)=O)C1 338.6, S-H in hydrogen sulfide, S 380.5; formed C-S in COC1COC(S)C1 300.4, C-H in acetaldehyde, CC=O 372.9; ΔH 719.1 - 673.3 = 45.8 kJ/mol